**Bonds broken and formed (computed, isolated molecules, 298.15 K, bond dissociation enthalpies in kcal/mol, from a machine-learned potential, ±0.5 kcal/mol)**

acetoxycyclopropane (CC(=O)OC1CC1) + hydrogen ([H][H]) → acetic acid (CC(=O)O) + cyclopropane (C1CC1)
Broken: O-C in acetoxycyclopropane (CC(=O)OC1CC1) 96.0, H-H in hydrogen ([H][H]) 104.1
Formed: O-H in acetic acid (CC(=O)O) 109.3, C-H in cyclopropane (C1CC1) 108.7
ΔH = 200.1 - 218.0 = -17.9 kcal/mol

COCC(=O)COC + water (O) → COCC(=O)O + dimethyl ether (COC)
Broken: C-C in COCC(=O)COC 78.0, O-H in water (O) 118.6
Formed: C-O in COCC(=O)O 108.2, C-H in dimethyl ether (COC) 96.1
ΔH = 196.6 - 204.3 = -7.7 kcal/mol